Isomers (calculated, gas phase, 298.15 K, ±0.008 eV)

C3H6O3Si:

{"isomer": "O=C(O)[C@H]1O[C@H]1[SiH3]", "delta_h_relative_to_the_lowest_isomer_listed_ev": 0.033}
{"isomer": "O=C(O)[C@H]1O[C@@H]1[SiH3]", "delta_h_relative_to_the_lowest_isomer_listed_ev": 0.000}

C7H10O2S:

{"isomer": "C=C/C=C\\C(=C)S(C)(=O)=O", "delta_h_relative_to_the_lowest_isomer_listed_ev": 0.084}
{"isomer": "C=C/C=C/C(=C)S(C)(=O)=O", "delta_h_relative_to_the_lowest_isomer_listed_ev": 0.000}